Computed bond strengths (isolated molecules, 298.15 K, ±2 kJ/mol)

O=S(=O)(CC(F)(F)F)NCCO

bond	radicals formed	bond dissociation enthalpy (kJ/mol)
C-S	O=[S](=O)NCCO + [CH2]C(F)(F)F	294
N-S	O=[S](=O)CC(F)(F)F + [NH]CCO	319
C-C	[CH2]NS(=O)(=O)CC(F)(F)F + [CH2]O	349
C-N	[NH]S(=O)(=O)CC(F)(F)F + [CH2]CO	386
C-H	O=S(=O)(CC(F)(F)F)NC[CH]O + [H] (hydrogen atom)	396
C-H	O=S(=O)(CC(F)(F)F)N[CH]CO + [H] (hydrogen atom)	397
C-O	[CH2]CNS(=O)(=O)CC(F)(F)F + [OH] (hydroxyl radical)	401
C-C	[CH2]S(=O)(=O)NCCO + F[C](F)F	404
N-H	O=S(=O)(CC(F)(F)F)[N]CCO + [H] (hydrogen atom)	426
C-H	O=S(=O)([CH]C(F)(F)F)NCCO + [H] (hydrogen atom)	432
O-H	[O]CCNS(=O)(=O)CC(F)(F)F + [H] (hydrogen atom)	443
C-F	O=S(=O)(C[C](F)F)NCCO + [F] (fluorine atom)	526

O=S(=O)(CC(F)(F)F)NCCc1ccccc1

bond	radicals formed	bond dissociation enthalpy (kJ/mol)
C-S	O=[S](=O)NCCc1ccccc1 + [CH2]C(F)(F)F	300
C-C	[CH2]NS(=O)(=O)CC(F)(F)F + [CH2]c1ccccc1 (benzyl radical)	317
N-S	O=[S](=O)CC(F)(F)F + [NH]CCc1ccccc1	331
C-H	O=S(=O)(CC(F)(F)F)NC[CH]c1ccccc1 + [H] (hydrogen atom)	384
C-N	[NH]S(=O)(=O)CC(F)(F)F + [CH2]Cc1ccccc1	393
C-H	O=S(=O)(CC(F)(F)F)N[CH]Cc1ccccc1 + [H] (hydrogen atom)	407
C-C	[CH2]S(=O)(=O)NCCc1ccccc1 + F[C](F)F	410
C-H	O=S(=O)([CH]C(F)(F)F)NCCc1ccccc1 + [H] (hydrogen atom)	431
N-H	O=S(=O)(CC(F)(F)F)[N]CCc1ccccc1 + [H] (hydrogen atom)	434
C-C	[CH2]CNS(=O)(=O)CC(F)(F)F + [c]1ccccc1 (phenyl radical)	443
C-H	O=S(=O)(CC(F)(F)F)NCCc1[c]cccc1 + [H] (hydrogen atom)	473
C-H	O=S(=O)(CC(F)(F)F)NCCc1c[c]ccc1 + [H] (hydrogen atom)	473
C-H	O=S(=O)(CC(F)(F)F)NCCc1cc[c]cc1 + [H] (hydrogen atom)	474
C-F	O=S(=O)(C[C](F)F)NCCc1ccccc1 + [F] (fluorine atom)	528

O=S(=O)(CC1CC1)NCCc1ccccc1

bond	radicals formed	bond dissociation enthalpy (kJ/mol)
C-S	O=[S](=O)NCCc1ccccc1 + [CH2]C1CC1	304
C-C	[CH2]NS(=O)(=O)CC1CC1 + [CH2]c1ccccc1 (benzyl radical)	316
N-S	O=[S](=O)CC1CC1 + [NH]CCc1ccccc1	319
C-H	O=S(=O)(CC1CC1)NC[CH]c1ccccc1 + [H] (hydrogen atom)	379
C-N	[NH]S(=O)(=O)CC1CC1 + [CH2]Cc1ccccc1	381
C-H	O=S(=O)(CC1CC1)N[CH]Cc1ccccc1 + [H] (hydrogen atom)	390
C-H	O=S(=O)([CH]C1CC1)NCCc1ccccc1 + [H] (hydrogen atom)	412
N-H	O=S(=O)(CC1CC1)[N]CCc1ccccc1 + [H] (hydrogen atom)	426
C-C	[CH2]S(=O)(=O)NCCc1ccccc1 + [CH]1CC1	428
C-C	[CH2]CNS(=O)(=O)CC1CC1 + [c]1ccccc1 (phenyl radical)	439
C-H	O=S(=O)(C[C]1CC1)NCCc1ccccc1 + [H] (hydrogen atom)	449
C-H	O=S(=O)(CC1[CH]C1)NCCc1ccccc1 + [H] (hydrogen atom)	456
C-H	O=S(=O)(CC1CC1)NCCc1[c]cccc1 + [H] (hydrogen atom)	470
C-H	O=S(=O)(CC1CC1)NCCc1c[c]ccc1 + [H] (hydrogen atom)	471
C-H	O=S(=O)(CC1CC1)NCCc1cc[c]cc1 + [H] (hydrogen atom)	472

O=S(=O)(CC1CC1)NCCl

bond	radicals formed	bond dissociation enthalpy (kJ/mol)
C-S	O=[S](=O)NCCl + [CH2]C1CC1	309
N-S	O=[S](=O)CC1CC1 + [NH]CCl	313
C-Cl	[CH2]NS(=O)(=O)CC1CC1 + [Cl] (chlorine atom)	342
C-N	[NH]S(=O)(=O)CC1CC1 + [CH2]Cl	370
C-H	O=S(=O)([CH]C1CC1)NCCl + [H] (hydrogen atom)	405
C-H	O=S(=O)(CC1CC1)N[CH]Cl + [H] (hydrogen atom)	405
C-C	[CH2]S(=O)(=O)NCCl + [CH]1CC1	426
N-H	O=S(=O)(CC1CC1)[N]CCl + [H] (hydrogen atom)	438
C-H	O=S(=O)(C[C]1CC1)NCCl + [H] (hydrogen atom)	449
C-H	O=S(=O)(CC1[CH]C1)NCCl + [H] (hydrogen atom)	457